Conformers of CC(=O)N[C@@H]1CC(=O)N(S(C)(=O)=O)C1, calculated (isolated molecules, atoms numbered as in the SMILES, hydrogens last, ±0.4 kJ/mol)

conformer,shape,ΔE (kJ/mol)
1,C1-C2-N4-C5 -176°; C2-N4-C5-C6 -174°; C7-N9-S10-C11 61°,0.00
2,C1-C2-N4-C5 177°; C2-N4-C5-C6 -75°; C7-N9-S10-C11 61°,0.63
3,C1-C2-N4-C5 173°; C2-N4-C5-C6 -74°; C7-N9-S10-C11 64°,0.67
4,C1-C2-N4-C5 -178°; C2-N4-C5-C6 -75°; C7-N9-S10-C11 -63°,2.01
5,C1-C2-N4-C5 180°; C2-N4-C5-C6 -74°; C7-N9-S10-C11 -62°,2.02